Isomers (computed, isolated molecules, 298.15 K, from a machine-learned potential, ±1.3 kJ/mol)

C16H28O4

isomer	ΔH relative to the lowest isomer listed (kJ/mol)
COC(=O)[C@@H](C)O[C@@]12CCC[C@H]1[C@@H](O)C[C@@H]2C(C)(C)C	0
COC(=O)[C@@H](C)O[C@]12CCC[C@@H]1[C@@H](O)C[C@H]2C(C)(C)C	10
COC(=O)[C@@H](C)O[C@@]12CCC[C@H]1[C@@H](O)C[C@H]2C(C)(C)C	15
COC(=O)[C@@H](C)O[C@]12CCC[C@@H]1[C@@H](O)C[C@@H]2C(C)(C)C	22

C20H31NO

isomer	ΔH relative to the lowest isomer listed (kJ/mol)
CC(C)(C)[C@@H]1CCC[C@H](CCCc2ccccc2/C=N/O)C1	0
CC(C)(C)[C@@H]1CCC[C@@H](CCCc2ccccc2/C=N/O)C1	1
CC(C)(C)[C@@H]1CCC[C@H](CCCc2ccccc2/C=N\O)C1	4

C13H22O

isomer	ΔH relative to the lowest isomer listed (kJ/mol)
C1CC[C@@H]2OCC[C@@]23CCCC[C@H]3C1	0
C1CC[C@@H]2OCC[C@@]23CCCC[C@@H]3C1	7
C1CC[C@@H]2OCC[C@]23CCCC[C@@H]3C1	10
C1CC[C@@H]2OCC[C@]23CCCC[C@H]3C1	38